## Computed bond dissociation enthalpies (isolated molecules, 298.15 K, ±2 kJ/mol)

### C=C(C)C=CC=CC=O

| bond | radicals formed | bond dissociation enthalpy (kJ/mol) |
| --- | --- | --- |
| C-C | C=[C]C=CC=CC=O + [CH3] (methyl radical) | 362.5 |
| C-C | C=[C]C + [CH]=CC=CC=O | 485.1 |
| C-C | [CH]=CC(=C)C + [CH]=CC=O | 501.6 |
| C-C | [CH]=CC=CC(=C)C + [CH]=O (formyl radical) | 415.7 |
| C-H | [CH]=C(C)C=CC=CC=O + [H] (hydrogen atom) | 471.9 |
| C-H | [CH2]C(=C)C=CC=CC=O + [H] (hydrogen atom) | 381.1 |
| C-H | C=C(C)[C]=CC=CC=O + [H] (hydrogen atom) | 448.2 |
| C-H | C=C(C)C=[C]C=CC=O + [H] (hydrogen atom) | 419.6 |
| C-H | C=C(C)C=C[C]=CC=O + [H] (hydrogen atom) | 412.6 |
| C-H | C=C(C)C=CC=[C]C=O + [H] (hydrogen atom) | 474.5 |
| C-H | C=C(C)C=CC=C[C]=O + [H] (hydrogen atom) | 378.1 |

### C=C(C)C=CC=CCO

| bond | radicals formed | bond dissociation enthalpy (kJ/mol) |
| --- | --- | --- |
| C-C | C=[C]C=CC=CCO + [CH3] (methyl radical) | 370.4 |
| C-C | C=[C]C + [CH]=CC=CCO | 482.3 |
| C-C | [CH]=CC(=C)C + [CH]=CCO | 493.0 |
| C-C | [CH]=CC=CC(=C)C + [CH2]O | 412.8 |
| C-O | [CH2]C=CC=CC(=C)C + [OH] (hydroxyl radical) | 300.0 |
| C-H | [CH]=C(C)C=CC=CCO + [H] (hydrogen atom) | 472.8 |
| C-H | [CH2]C(=C)C=CC=CCO + [H] (hydrogen atom) | 380.5 |
| C-H | C=C(C)[C]=CC=CCO + [H] (hydrogen atom) | 439.4 |
| C-H | C=C(C)C=[C]C=CCO + [H] (hydrogen atom) | 430.4 |
| C-H | C=C(C)C=C[C]=CCO + [H] (hydrogen atom) | 409.3 |
| C-H | C=C(C)C=CC=[C]CO + [H] (hydrogen atom) | 462.1 |
| C-H | C=C(C)C=CC=C[CH]O + [H] (hydrogen atom) | 306.1 |
| O-H | C=C(C)C=CC=CC[O] + [H] (hydrogen atom) | 442.3 |